Computed conformers (isolated molecules, atoms numbered as in the SMILES, hydrogens last, ±0.1 kcal/mol)

C/C(=C/c1cccs1)c1ccc(C)cc1:

conformer: shape | ΔE (kcal/mol)
- 1: C2-C3-C4-C5 26°; C1-C2-C9-C10 -119° | 0.00
- 2: C2-C3-C4-C5 23°; C1-C2-C9-C10 62° | 0.02
- 3: C2-C3-C4-C5 26°; C1-C2-C9-C10 59° | 0.03

C/C(=C\c1cccs1)c1ccc(C)cc1:

- 1: C2-C3-C4-C5 -28°; C1-C2-C9-C10 32° | 0.00
- 2: C2-C3-C4-C5 29°; C1-C2-C9-C10 40° | 0.33

CO/C(C)=C\c1ccc(C(F)(F)F)cc1:

- 1: C1-O2-C3-C4 26°; C3-C5-C6-C7 -6°; C8-C9-C10-F11 -82° | 0.00
- 2: C1-O2-C3-C4 -7°; C3-C5-C6-C7 179°; C8-C9-C10-F11 -173° | 0.13
- 3: C1-O2-C3-C4 -99°; C3-C5-C6-C7 -161°; C8-C9-C10-F11 -133° | 1.33
- 4: C1-O2-C3-C4 98°; C3-C5-C6-C7 162°; C8-C9-C10-F11 -73° | 1.36
- 5: C1-O2-C3-C4 -144°; C3-C5-C6-C7 -141°; C8-C9-C10-F11 168° | 1.82